Computed proton affinities of Nc1cccc(CCC2CC2)c1 (isolated molecules, 298.15 K, machine-learned potential, ±0.02 eV):

ion formed: atom, proton affinity (eV)
[NH3+]c1cccc(CCC2CC2)c1: N, 9.252